**Reaction energies, calculated (isolated molecules, 298.15 K, ±0.4 to 1 kcal/mol)**

reaction: reaction enthalpy (kcal/mol); ΔG (kcal/mol); log10 K
N#Cc1ccc(C#CCc2ccccc2)cc1 + chlorine (ClCl) ⇌ N#Cc1ccc(C#CC(Cl)c2ccccc2)cc1 + hydrogen chloride (Cl): -26.1; -25.5; 18.7
N#Cc1ccc(C#CCc2ccccc2)cc1 + methane (C) ⇌ (4-cyanophenyl)acetylene (C#Cc1ccc(C#N)cc1) + ethylbenzene (CCc1ccccc1): 6.3; 4.2; -3.1
N#Cc1ccc(C#CCc2ccccc2)cc1 + hydrogen ([H][H]) ⇌ N#Cc1ccc(C=CCc2ccccc2)cc1: -40.9; -31.8; 23.3
N#Cc1ccc(C#CCc2ccccc2)cc1 + water (O) ⇌ NC(=O)c1ccc(C#CCc2ccccc2)cc1: -17.5; -6.0; 4.4
N#Cc1ccc(CC#CC(F)F)cc1 + nitric acid (O[N+](=O)[O-]) ⇌ N#Cc1ccc(CC#CC(F)F)c([N+](=O)[O-])c1 + water (O): -25.9; -24.1; 17.7
N#Cc1ccc(CC#CC(F)F)cc1 + chlorine (ClCl) ⇌ N#Cc1ccc(CC#CC(F)F)cc1Cl + hydrogen chloride (Cl): -27.0; -26.3; 19.3
N#Cc1ccc(CC#CC(F)F)cc1 + chlorine (ClCl) ⇌ N#Cc1ccc(CC#CC(F)(F)Cl)cc1 + hydrogen chloride (Cl): -27.5; -26.4; 19.4
N#Cc1ccc(CC#CC(F)F)cc1 + chlorine (ClCl) ⇌ N#Cc1ccc(CC#CC(F)F)c(Cl)c1 + hydrogen chloride (Cl): -28.3; -27.3; 20.0
NC#CCCCO + methane (C) ⇌ aminoacetylene (C#CN) + 1-butanol (CCCCO): 6.6; 5.3; -3.9
NC#CCCCO + chlorine (ClCl) ⇌ NC#CCC(Cl)CO + hydrogen chloride (Cl): -32.0; -31.2; 22.9
NC#CCCCO ⇌ NC#CCCC=O + hydrogen ([H][H]): 17.3; 8.1; -6.0
NC#CCCCO + chlorine (ClCl) ⇌ NC#CC(Cl)CCO + hydrogen chloride (Cl): -28.6; -28.3; 20.7
NC#CCCl + water (O) ⇌ NC#CCO + hydrogen chloride (Cl): 5.2; 5.7; -4.1
NC#CCCl + hydrogen ([H][H]) ⇌ NC=CCCl: -47.9; -38.1; 27.9
NC#CCCl + methane (C) ⇌ aminoacetylene (C#CN) + chloroethane (CCCl): 2.7; 1.8; -1.3
NC#CCCl + methane (C) ⇌ CC#CN + chloromethane (CCl): 1.9; 0.3; -0.2
NC#CCc1ccncc1 + chlorine (ClCl) ⇌ NC#CCc1ccncc1Cl + hydrogen chloride (Cl): -30.7; -29.7; 21.8
NC#CCc1ccncc1 + chlorine (ClCl) ⇌ NC#CCc1ccnc(Cl)c1 + hydrogen chloride (Cl): -31.9; -31.0; 22.7
NC#CCc1ccncc1 + hydrogen ([H][H]) ⇌ NC=CCc1ccncc1: -46.2; -35.9; 26.3
NC#CCc1ccncc1 + methane (C) ⇌ aminoacetylene (C#CN) + CCc1ccncc1: 3.9; 3.1; -2.2
NC(=O)CC#CCC(=O)O + chlorine (ClCl) ⇌ NC(=O)CC#CC(Cl)C(=O)O + hydrogen chloride (Cl): -21.5; -20.8; 15.2
NC(=O)CC#CCC(=O)O + methylamine (CN) ⇌ CNC(=O)CC#CCC(N)=O + water (O): -7.5; -6.9; 5.0
NC(=O)CC#CCC(=O)O + methane (C) ⇌ CC#CCC(N)=O + acetic acid (CC(=O)O): 1.7; -2.0; 1.5
NC(=O)CC#CCC(=O)O + methane (C) ⇌ CCC#CCC(N)=O + formic acid (O=CO): 9.6; 6.9; -5.1
NCC#CC1CO1 + methane (C) ⇌ ethynyloxirane (C#CC1CO1) + ethylamine (CCN): 5.9; 4.8; -3.5
NCC#CC1CO1 + water (O) ⇌ NCC#CC(O)CO: -22.9; -12.2; 8.9
NCC#CC1CO1 + chlorine (ClCl) ⇌ NC(Cl)C#CC1CO1 + hydrogen chloride (Cl): -30.8; -30.0; 22.0
NCC#CC1CO1 + chlorine (ClCl) ⇌ NCC#CC1(Cl)CO1 + hydrogen chloride (Cl): -28.4; -27.8; 20.3
NCC#CCCc1ccccc1 + nitric acid (O[N+](=O)[O-]) ⇌ NCC#CCCc1ccccc1[N+](=O)[O-] + water (O): -28.5; -26.1; 19.1
NCC#CCCc1ccccc1 + methane (C) ⇌ CC#CCN + ethylbenzene (CCc1ccccc1): 2.9; -0.4; 0.3
NCC#CCCc1ccccc1 + hydrogen ([H][H]) ⇌ NCC=CCCc1ccccc1: -39.6; -29.9; 21.9
NCC#CCCc1ccccc1 + nitric acid (O[N+](=O)[O-]) ⇌ NCC#CCCc1cccc([N+](=O)[O-])c1 + water (O): -32.1; -30.1; 22.0